## Computed enthalpies of isomers (isolated molecules, 298.15 K)

### C11H18FN3O3 (±0.03 eV)

{"isomer": "C=C(F)[C@]12[C@H](CCN1CCO)NC[C@]2(O)/C=N/O", "relative_enthalpy_ev": 2.790}
{"isomer": "CC(=O)N[C@H](Oc1cc[nH]n1)[C@H](O)C(C)(C)CF", "relative_enthalpy_ev": 0.000}

### C7H11N3 (±0.02 eV)

{"isomer": "C=CN1CCN(C#N)CC1", "relative_enthalpy_ev": 1.700}
{"isomer": "CNc1ccc(NN)cc1", "relative_enthalpy_ev": 1.379}
{"isomer": "CC(C)(C)c1cncnn1", "relative_enthalpy_ev": 1.272}
{"isomer": "Cc1nncnc1C(C)C", "relative_enthalpy_ev": 1.085}
{"isomer": "CNCCc1cnccn1", "relative_enthalpy_ev": 0.881}
{"isomer": "NCc1ccc(CN)nc1", "relative_enthalpy_ev": 0.463}
{"isomer": "NCc1cccc(CN)n1", "relative_enthalpy_ev": 0.349}
{"isomer": "CC(C)c1cnc(N)cn1", "relative_enthalpy_ev": 0.000}

### C11H15N3O (±0.011 eV)

{"isomer": "CN(/C=C\\c1ccc(N)cc1)CC(N)=O", "relative_enthalpy_ev": 0.156}
{"isomer": "CN(/C=C/c1ccc(N)cc1)CC(N)=O", "relative_enthalpy_ev": 0.000}

### C12H16N2O (±0.03 eV)

{"isomer": "CN(C)CC(=O)/C=C/c1ccc(N)cc1", "relative_enthalpy_ev": 1.729}
{"isomer": "N[C@H](C(=O)NCC1CC1)c1ccccc1", "relative_enthalpy_ev": 1.340}
{"isomer": "C=CCCN(C=O)Cc1ccc(N)cc1", "relative_enthalpy_ev": 1.265}
{"isomer": "CN(C)C/C=C/c1cccc(C(N)=O)c1", "relative_enthalpy_ev": 1.218}
{"isomer": "O=C(NCc1ccccc1)NCC1CC1", "relative_enthalpy_ev": 1.142}
{"isomer": "C/N=C(/CCC(C)=O)c1ccc(N)cc1", "relative_enthalpy_ev": 1.130}
{"isomer": "C=C(C)CNC(=O)Cc1ccc(N)cc1", "relative_enthalpy_ev": 0.727}
{"isomer": "COc1nc2ccc(C(C)(C)C)cc2[nH]1", "relative_enthalpy_ev": 0.528}
{"isomer": "CC(C)(C)c1ccc2nc(CO)[nH]c2c1", "relative_enthalpy_ev": 0.399}
{"isomer": "CC(=O)N[C@H]1CCc2cccnc2CC1", "relative_enthalpy_ev": 0.141}
{"isomer": "NC(=O)N1CC[C@H](Cc2ccccc2)C1", "relative_enthalpy_ev": 0.069}
{"isomer": "NC(=O)N1CCC(c2ccccc2)CC1", "relative_enthalpy_ev": 0.000}